## Reaction enthalpies from bond strengths, computed (isolated molecules, 298.15 K, bond dissociation enthalpies in kJ/mol, ±2 kJ/mol)

C#CC[SiH3] + chloromethane, CCl → C#CC[SiH2]C + hydrogen chloride, Cl: ΔH -75 kJ/mol
  broken: Si-H in C#CC[SiH3] 388, C-Cl in chloromethane, CCl 350
  formed: Si-C in C#CC[SiH2]C 382, H-Cl in hydrogen chloride, Cl 431

CC(=O)OCC(=O)COC(C)=O + chloromethane, CCl → CCC(=O)COC(C)=O + CC(=O)OCl: ΔH 138 kJ/mol
  broken: C-O in CC(=O)OCC(=O)COC(C)=O 341, C-Cl in chloromethane, CCl 350
  formed: C-C in CCC(=O)COC(C)=O 356, O-Cl in CC(=O)OCl 197

CC(=O)CC=Cc1cccc(C(C)=O)c1 + hydrogen fluoride, F → CC(=O)F + CC=Cc1cccc(C(C)=O)c1: ΔH -17 kJ/mol
  broken: C-C in CC(=O)CC=Cc1cccc(C(C)=O)c1 270, F-H in hydrogen fluoride, F 570
  formed: C-F in CC(=O)F 509, C-H in CC=Cc1cccc(C(C)=O)c1 348